Computed acidities (isolated molecules, 298.15 K, ±0.6 kcal/mol):

CCC1CSC(NC(=O)c2ccc(CCO)cn2)CC(C(C)C)C1:

ion formed	atom	deprotonation enthalpy (kcal/mol)
CCC1CSC([N-]C(=O)c2ccc(CCO)cn2)CC(C(C)C)C1	N	350.8
CCC1CSC(NC(=O)c2ccc(CC[O-])cn2)CC(C(C)C)C1	O	363.3

O=[N+]([O-])c1ccc(C2=CCCS2(=O)=O)cc1:

ion formed	atom	deprotonation enthalpy (kcal/mol)
O=[N+]([O-])c1ccc(C2=CC[CH-]S2(=O)=O)cc1	C	359.8

C#CCNC(=O)NCC#C:

ion formed	atom	deprotonation enthalpy (kcal/mol)
C#CC[N-]C(=O)NCC#C	N	350.9
[C-]#CCNC(=O)NCC#C	C	363.6

CC(=O)NC1CO1:

ion formed	atom	deprotonation enthalpy (kcal/mol)
CC(=O)[N-]C1CO1	N	351.8
[CH2-]C(=O)NC1CO1	C	369.5

CC(=O)Oc1ccc(F)cc1:

ion formed	atom	deprotonation enthalpy (kcal/mol)
[CH2-]C(=O)Oc1ccc(F)cc1	C	359.9

CC(=O)Oc1cccc2ccc(C(C)=O)cc12:

ion formed	atom	deprotonation enthalpy (kcal/mol)
[CH2-]C(=O)Oc1cccc2ccc(C(C)=O)cc12	C	354.1
[CH2-]C(=O)c1ccc2cccc(OC(C)=O)c2c1	C	357.9

O=C(Oc1cc(CCO)[nH]n1)C1CCCC(Oc2nc[nH]n2)OC1:

ion formed	atom	deprotonation enthalpy (kcal/mol)
O=C(Oc1cc(CCO)[nH]n1)C1CCCC(Oc2nc[n-]n2)OC1	N	336.6
O=C(Oc1cc(CCO)[n-]n1)C1CCCC(Oc2nc[nH]n2)OC1	N	341.1
O=C(Oc1cc(CCO)[nH]n1)[C-]1CCCC(Oc2nc[nH]n2)OC1	C	357.6

N#Cc1ccc(-c2cccc(N)c2)cc1:

ion formed	atom	deprotonation enthalpy (kcal/mol)
N#Cc1ccc(-c2cccc([NH-])c2)cc1	N	356.5

CSC1CCN(CN)CC1:

ion formed	atom	deprotonation enthalpy (kcal/mol)
CSC1CCN(C[NH-])CC1	N	387.0